Computed conformers (isolated molecules, atoms numbered as in the SMILES, hydrogens last, machine-learned potential, ±0.4 kJ/mol)

N#C[C@@H](c1[nH]ncc1OC(F)(F)F)[C@H]1CCc2[nH]cnc2[C@H]1Cl:

conformer  shape                                                                       energy above the lowest (kJ/mol)
1          C2-C3-C4-N5 -138°; C7-C8-O9-C10 63°; C8-O9-C10-F11 176°; C2-C3-C14-C15 57°  0.0
2          C2-C3-C4-N5 27°; C7-C8-O9-C10 -92°; C8-O9-C10-F11 61°; C2-C3-C14-C15 47°    4.8
3          C2-C3-C4-N5 45°; C7-C8-O9-C10 51°; C8-O9-C10-F11 52°; C2-C3-C14-C15 51°     6.8
4          C2-C3-C4-N5 6°; C7-C8-O9-C10 59°; C8-O9-C10-F11 176°; C2-C3-C14-C15 -43°    7.6
5          C2-C3-C4-N5 8°; C7-C8-O9-C10 1°; C8-O9-C10-F11 60°; C2-C3-C14-C15 -41°      11.8

NC(=O)n1c(O)nnc1C#Cc1c[nH]c(NO)c1:

conformer  shape                                                                                                                               energy above the lowest (kJ/mol)
1          H19-N1-C2-O3 180°; N1-C2-N4-C5 178°; N4-C5-O6-H21 0°; N14-C15-N16-O17 -85°; C15-N16-O17-H25 132°; hydrogen bond O6-H···O3 1.74 Å    0.0
2          H19-N1-C2-O3 -178°; N1-C2-N4-C5 -179°; N4-C5-O6-H21 0°; N14-C15-N16-O17 -87°; C15-N16-O17-H25 131°; hydrogen bond O6-H···O3 1.74 Å  0.3
3          H19-N1-C2-O3 -179°; N1-C2-N4-C5 179°; N4-C5-O6-H21 0°; N14-C15-N16-O17 81°; C15-N16-O17-H25 -133°; hydrogen bond O6-H···O3 1.75 Å   0.9
4          H19-N1-C2-O3 -1°; N1-C2-N4-C5 -178°; N4-C5-O6-H21 0°; N14-C15-N16-O17 77°; C15-N16-O17-H25 -135°; hydrogen bond O6-H···O3 1.75 Å    1.2

Nc1ccc(N2C[C@@H]2B(O)O)cc1:

conformer  shape                                                                                            energy above the lowest (kJ/mol)
1          H14-N1-C2-C3 -156°; C4-C5-N6-C7 56°; C7-C8-B9-O10 119°; C8-B9-O10-H21 -179°; C8-B9-O11-H22 -5°   0.0
2          H14-N1-C2-C3 -157°; C4-C5-N6-C7 55°; C7-C8-B9-O10 118°; C8-B9-O10-H21 0°; C8-B9-O11-H22 -5°      9.5
3          H14-N1-C2-C3 156°; C4-C5-N6-C7 143°; C7-C8-B9-O10 -47°; C8-B9-O10-H21 -10°; C8-B9-O11-H22 -178°  10.4

C=C[C@@H](O/C=C/C(=O)O)C(=O)OC:

conformer  shape                                                                                     energy above the lowest (kJ/mol)
1          C1-C2-C3-O4 -3°; C2-C3-O4-C5 -171°; C3-O4-C5-C6 0°; C5-C6-C7-O8 0°; C6-C7-O9-H20 -180°    0.0
2          C1-C2-C3-O4 -3°; C2-C3-O4-C5 -169°; C3-O4-C5-C6 1°; C5-C6-C7-O8 -1°; C6-C7-O9-H20 -180°   1.0
3          C1-C2-C3-O4 -2°; C2-C3-O4-C5 -171°; C3-O4-C5-C6 0°; C5-C6-C7-O8 179°; C6-C7-O9-H20 180°   1.8
4          C1-C2-C3-O4 -142°; C2-C3-O4-C5 -169°; C3-O4-C5-C6 0°; C5-C6-C7-O8 0°; C6-C7-O9-H20 -180°  3.5
5          C1-C2-C3-O4 3°; C2-C3-O4-C5 -167°; C3-O4-C5-C6 -175°; C5-C6-C7-O8 0°; C6-C7-O9-H20 180°   6.5

C=C[C@@H](O/C=C\C(=O)O)C(=O)OC:

conformer  shape                                                                                     energy above the lowest (kJ/mol)
1          C1-C2-C3-O4 -1°; C2-C3-O4-C5 -172°; C3-O4-C5-C6 177°; C5-C6-C7-O8 -2°; C6-C7-O9-H20 180°  0.0
2          C1-C2-C3-O4 -1°; C2-C3-O4-C5 -170°; C3-O4-C5-C6 178°; C5-C6-C7-O8 -3°; C6-C7-O9-H20 180°  1.9
3          C1-C2-C3-O4 -4°; C2-C3-O4-C5 -79°; C3-O4-C5-C6 -179°; C5-C6-C7-O8 -178°; C6-C7-O9-H20 0°  4.3
4          C1-C2-C3-O4 4°; C2-C3-O4-C5 -166°; C3-O4-C5-C6 -168°; C5-C6-C7-O8 -172°; C6-C7-O9-H20 1°  5.0
5          C1-C2-C3-O4 129°; C2-C3-O4-C5 -169°; C3-O4-C5-C6 1°; C5-C6-C7-O8 3°; C6-C7-O9-H20 180°    5.3

CC(=O)N[C@@H](Cl)Oc1c(S[C@@H](O)OC(F)(F)F)oc(O)c1N(C)C:

conformer  shape                                                                                                                                                          energy above the lowest (kJ/mol)
1          C1-C2-N4-C5 -27°; C2-N4-C5-Cl6 139°; N4-C5-O7-C8 59°; C5-O7-C8-C9 -113°; C8-C9-S10-C11 107°; hydrogen bond N4-H···O12 2.21 Å; hydrogen bond O12-H···O3 1.74 Å  0.0
2          C1-C2-N4-C5 -175°; C2-N4-C5-Cl6 98°; N4-C5-O7-C8 119°; C5-O7-C8-C9 -48°; C8-C9-S10-C11 101°; hydrogen bond O12-H···O3 1.72 Å                                   3.4
3          C1-C2-N4-C5 169°; C2-N4-C5-Cl6 141°; N4-C5-O7-C8 69°; C5-O7-C8-C9 -116°; C8-C9-S10-C11 -79°                                                                    3.9
4          C1-C2-N4-C5 175°; C2-N4-C5-Cl6 144°; N4-C5-O7-C8 174°; C5-O7-C8-C9 133°; C8-C9-S10-C11 69°                                                                     4.7
5          C1-C2-N4-C5 168°; C2-N4-C5-Cl6 150°; N4-C5-O7-C8 175°; C5-O7-C8-C9 132°; C8-C9-S10-C11 84°                                                                     20.0